## Proton affinities of C=C(C)C=NCC(C)=O, computed (gas phase, 298.15 K, machine-learned potential, ±0.5 kcal/mol)

{"ion_formed": "C=C(C)C=[NH+]CC(C)=O", "atom": "N", "proton_affinity_kcal_per_mol": 228.7}